**Geometry, computed (isolated molecules, Å, at the energy minimum)**

CC[C@@](O)(C#N)COC(F)(F)F, C6H8F3NO2:

20
CC[C@@](O)(C#N)COC(F)(F)F C6H8F3NO2
N 2.92 0.21 -0.12
O 0.15 1.86 0.96
C 0.40 0.52 0.62
C -0.51 0.09 -0.53
H 0.22 2.40 0.17
H 0.28 -2.31 2.65
H -0.31 -2.26 1.00
H 0.78 0.10 2.65
H -1.54 0.14 -0.19
H 1.40 -2.00 1.34
C 0.39 -1.80 1.70
O -0.29 1.04 -1.58
H -0.89 -0.12 2.16
F -0.72 1.77 -3.56
F -2.31 0.78 -2.49
F -0.67 -0.36 -3.27
C -0.99 0.81 -2.71
C 0.14 -0.31 1.87
C 1.82 0.36 0.19
H -0.26 -0.91 -0.87

Rotational constants (GHz): 1.525, 0.525, 0.503

CC[C@@](O)(C#N)CSC, C6H11NOS:

20
CC[C@@](O)(C#N)CSC C6H11NOS
H 1.79 -2.48 -0.97
C 1.73 -0.47 -0.18
H 0.55 1.67 -1.19
H 0.15 1.76 0.53
N -1.00 -1.26 1.78
H 2.19 -0.02 -1.06
C -0.47 -0.83 0.85
H -3.65 1.98 0.47
H -2.16 2.42 1.34
H -1.09 -0.60 -1.69
C 2.11 -1.94 -0.08
H -2.63 0.71 1.17
C -2.63 1.68 0.69
C -0.08 1.26 -0.41
H 3.19 -2.04 0.00
S -1.78 1.64 -0.90
H 1.66 -2.40 0.79
O -0.19 -0.90 -1.50
C 0.23 -0.25 -0.33
H 2.07 0.08 0.70

Rotational constants (GHz): 2.331, 0.917, 0.770

CC[C@@](O)(C#N)Cc1ccco1, C9H11NO2:

23
CC[C@@](O)(C#N)Cc1ccco1 C9H11NO2
H 1.03 0.75 1.43
C -1.61 -2.12 2.15
C 0.85 0.01 0.65
C 0.96 1.87 -1.05
H -0.64 3.11 -1.77
C 0.38 -2.49 1.22
H -1.56 0.68 0.53
H 1.21 2.52 -0.20
C 0.10 0.74 -0.48
N -0.42 -0.99 -2.40
C 0.12 -1.16 1.19
C 0.27 2.66 -2.14
H 1.81 -0.34 0.27
H 1.26 -2.97 0.83
C -0.75 -3.11 1.85
C -0.20 -0.23 -1.56
H 0.93 3.46 -2.50
H 1.90 1.44 -1.41
O -1.09 1.33 -0.01
O -1.11 -0.91 1.75
H -2.58 -2.09 2.61
H -0.89 -4.16 2.05
H 0.03 2.02 -2.99

Rotational constants (GHz): 2.054, 0.584, 0.546

CCC[C@@](C)(O)C#N, C6H11NO:

19
CCC[C@@](C)(O)C#N C6H11NO
H 1.14 0.91 -1.21
C 0.18 -0.10 1.21
H -1.06 -0.98 -0.26
H 1.17 -0.84 -1.34
C 0.51 0.03 -1.34
H -0.37 -0.26 3.28
C -0.85 -0.24 2.31
N 1.54 2.14 1.55
C 0.95 1.16 1.41
H -1.16 0.77 -0.21
H -1.56 0.59 2.28
H -1.39 -1.18 2.16
O 1.06 -1.21 1.35
H -0.86 0.97 -2.72
C -0.22 0.09 -2.67
H 0.49 0.15 -3.50
H -0.84 -0.79 -2.82
C -0.47 -0.07 -0.17
H 1.75 -1.15 0.69

Rotational constants (GHz): 2.760, 1.367, 1.149

CCC[C@@](O)(C#N)CC#N, C7H10N2O:

20
CCC[C@@](O)(C#N)CC#N C7H10N2O
H -1.18 -2.79 1.35
C -0.54 -0.39 0.11
N 1.23 3.12 -2.75
H -0.16 0.27 -2.59
C -1.05 -1.94 2.02
C -0.17 1.09 -1.88
C 0.39 0.64 -0.52
H 0.92 -1.41 1.31
C 1.73 0.04 -0.73
H -1.20 1.42 -1.73
C 0.60 2.22 -2.41
H 1.08 2.38 0.02
H -0.70 -2.32 2.98
N 2.77 -0.43 -0.92
H -2.02 -1.48 2.17
H -1.51 0.10 0.23
H 0.08 -0.11 2.13
O 0.47 1.73 0.37
H -0.68 -1.21 -0.61
C -0.06 -0.93 1.44

Rotational constants (GHz): 2.520, 0.766, 0.679